Conformers of CC(=O)[C@H]1CNC[C@@H]2SCC[C@]21C(F)F (calculated, gas phase, atoms numbered as in the SMILES, hydrogens last, ±0.004 eV)

conformer: shape | relative energy (eV)
1: C1-C2-C4-C5 135°; C11-C12-C13-F14 179° | 0.000
2: C1-C2-C4-C5 142°; C11-C12-C13-F14 59° | 0.054
3: C1-C2-C4-C5 140°; C11-C12-C13-F14 180° | 0.100
4: C1-C2-C4-C5 -33°; C11-C12-C13-F14 177° | 0.136